Heats of reaction, calculated (gas phase, 298.15 K, from a machine-learned potential, ±0.6 kcal/mol)

reaction	type	reaction enthalpy (kcal/mol)	Gibbs energy of reaction (kcal/mol)	log10 K
COOCCC(=O)OC + [H][H] (hydrogen) = CO (methanol) + COC(=O)CCO	reduction of the peroxide with hydrogen	-69.1	-72.8	53.4
COOCCC(=O)OC + ClCl (chlorine) = COC(=O)CCOOCCl + Cl (hydrogen chloride)	chlorination of a saturated carbon	-30.3	-29.9	21.9
COOCCC(=O)OC + C (methane) = CCOOC + COC(C)=O (methyl acetate)	exchange of groups with methane	2.7	-1.0	0.8
COOCCC(=O)OC + ClCl (chlorine) = COOC(Cl)CC(=O)OC + Cl (hydrogen chloride)	chlorination of a saturated carbon	-31.6	-31.6	23.2
COOCCC(=O)OC + O (water) = CO (methanol) + COOCCC(=O)O	hydrolysis of the C(=O)-O bond	5.2	3.5	-2.5
COOCCC(=O)OC + C (methane) = CCC(=O)OC + COOC	exchange of groups with methane	5.6	2.7	-2.0
COOCCC(C)(C)C + [H][H] (hydrogen) = CC(C)(C)CCO + CO (methanol)	reduction of the peroxide with hydrogen	-67.0	-70.9	52.0
COOCCC(C)(C)C + ClCl (chlorine) = CC(C)(C)CCOOCCl + Cl (hydrogen chloride)	chlorination of a saturated carbon	-32.2	-30.9	22.7
COOCCC(C)(C)C + ClCl (chlorine) = COOCC(Cl)C(C)(C)C + Cl (hydrogen chloride)	chlorination of a saturated carbon	-30.5	-29.6	21.7
COOCCC(C)(C)C + C (methane) = CCC(C)(C)C + COOC	exchange of groups with methane	5.1	3.0	-2.2
COP(=O)(CCN)OC + ClCl (chlorine) = COP(=O)(CC(N)Cl)OC + Cl (hydrogen chloride)	chlorination of a saturated carbon	-35.7	-34.6	25.4
COP(=O)(CCN)OC + C (methane) = CCP(=O)(OC)OC + CN (methylamine)	exchange of groups with methane	5.9	3.3	-2.4
COP(=O)(CCN)OC + C (methane) = CCN (ethylamine) + COP(C)(=O)OC	exchange of groups with methane	2.8	0.1	-0.1
COP(=O)(CCN)OC + O (water) = CO (methanol) + COP(=O)(O)CCN	hydrolysis of the phosphate	0.4	0.2	-0.1
COP(=O)(CCN)OC + ClCl (chlorine) = COP(=O)(OC)C(Cl)CN + Cl (hydrogen chloride)	chlorination of a saturated carbon	-25.6	-25.2	18.5